Computed effects of one substituent (gas phase, 298.15 K, ±0.02 eV)

**Bond dissociation enthalpy**

substituent: molecule | product | bond dissociation enthalpy (eV)
dimethylamino: CSC(O)(C#N)CN(C)C | CSC([O])(C#N)CN(C)C + [H] | 4.404
vinyl: C=CCC(O)(C#N)SC | C=CCC([O])(C#N)SC + [H] | 4.409
H: CSC(C)(O)C#N | CSC(C)([O])C#N + [H] | 4.428
isopropenyl: C=C(C)CC(O)(C#N)SC | C=C(C)CC([O])(C#N)SC + [H] | 4.446
4-methoxyphenyl: COc1ccc(CC(O)(C#N)SC)cc1 | COc1ccc(CC([O])(C#N)SC)cc1 + [H] | 4.453
propynyl: CC#CCC(O)(C#N)SC | CC#CCC([O])(C#N)SC + [H] | 4.465
mercapto: CSC(O)(C#N)CS | CSC([O])(C#N)CS + [H] | 4.486
nitro: CSC(O)(C#N)C[N+](=O)[O-] | CSC([O])(C#N)C[N+](=O)[O-] + [H] | 4.556

**Proton affinity**

substituent: molecule | product | proton affinity (eV)
chloro: COc1cccc(NCCl)c1 | COc1cccc([NH2+]CCl)c1 | 9.127
mercapto: COc1cccc(NCS)c1 | COc1cccc([NH2+]CS)c1 | 9.409
acetoxy: COc1cccc(NCOC(C)=O)c1 | COc1cccc([NH2+]COC(C)=O)c1 | 9.468
amino: COc1cccc(NCN)c1 | COc1cccc([NH2+]CN)c1 | 9.737
dimethylamino: COc1cccc(NCN(C)C)c1 | COc1cccc([NH2+]CN(C)C)c1 | 9.745
phenyl: COc1cccc(NCc2ccccc2)c1 | COc1cccc([NH2+]Cc2ccccc2)c1 | 9.756
tert-butyl: COc1cccc(NCC(C)(C)C)c1 | COc1cccc([NH2+]CC(C)(C)C)c1 | 9.811
aminomethyl: COc1cccc(NCCN)c1 | COc1cccc([NH2+]CCN)c1 | 9.950